Calculated positions (Å), a relaxed molecule. Atoms in the order of the SMILES, hydrogens last

atom x y z
F1 0.914 4.357 1.817
C2 0.401 4.330 0.587
F3 -0.181 5.516 0.368
F4 1.416 4.219 -0.271
C5 -0.610 3.219 0.417
C6 -0.033 1.899 0.643
C7 0.445 0.810 0.831
C8 1.010 -0.525 1.041
C9 0.359 -1.562 0.154
C10 0.856 -1.811 -1.123
C11 0.247 -2.749 -1.948
C12 -0.869 -3.449 -1.501
C13 -1.372 -3.204 -0.228
C14 -0.760 -2.265 0.594
H15 -1.009 3.301 -0.594
H16 -1.420 3.416 1.118
H17 2.081 -0.490 0.844
H18 0.886 -0.804 2.088
H19 1.724 -1.266 -1.472
H20 0.645 -2.938 -2.934
H21 -1.341 -4.182 -2.140
H22 -2.238 -3.746 0.126
H23 -1.153 -2.075 1.585

SMILES: FC(F)(F)CC#CCc1ccccc1